**Computed electron affinities of radicals (isolated molecules, 298.15 K, from a machine-learned potential, ±2 kJ/mol)**

radical: anion, electron affinity (kJ/mol)
N#CCC([NH])CC1CC1: N#CCC([NH-])CC1CC1, 144
N#C[CH]C(N)CC1CC1: N#C[CH-]C(N)CC1CC1, 159
CS(=O)[C]1NC1CCO: CS(=O)[C-]1NC1CCO, 209
CS(=O)C1[N]C1CCO: CS(=O)C1[N-]C1CCO, 214
[CH2]S(=O)C1NC1CCO: [CH2-]S(=O)C1NC1CCO, 219
CS[C]1C=CC=CC1=O: CS[c-]1ccccc1=O, 235
N#CCC(=O)[CH]CN: N#CCC(=O)[CH-]CN, 241
[CH2]C(=O)c1nc2ccc(-c3ccccc3)cc2[nH]1: [CH2-]C(=O)c1nc2ccc(-c3ccccc3)cc2[nH]1, 244
CS(=O)C1NC1CC[O]: CS(=O)C1NC1CC[O-], 251
N#C[CH]C(=O)CCN: N#C[CH-]C(=O)CCN, 293
CC(=O)C1=Nc2ccc(-c3ccccc3)cc2[N]1: CC(=O)c1nc2ccc(-c3ccccc3)cc2[n-]1, 345